## Geometry (calculated, gas phase, Å, at the energy minimum)

18
C6H10FN
F -2.232 -1.854 -0.945
H -1.468 2.094 1.963
H -0.625 -2.750 0.257
H -0.049 2.352 0.013
C 0.166 1.572 0.737
C 1.116 -0.185 -0.800
H 1.537 0.037 1.291
H 2.227 1.305 0.277
C 1.340 0.691 0.442
H 0.878 0.446 -1.661
H -1.663 0.074 -0.926
H -0.440 0.668 2.539
C -1.287 -0.898 -1.250
H 2.032 -0.729 -1.028
N 0.223 -2.189 0.189
C 0.020 -1.190 -0.567
C -0.624 1.438 1.801
H -1.152 -0.884 -2.333

Structure: C=CCCC(=N)CF

22
C7H4F3N3O5
C -0.955 -0.771 0.158
N 2.062 -2.348 1.327
O 2.365 -2.184 2.495
O -3.224 -0.464 -0.371
C 2.752 0.398 0.373
N -0.258 -2.668 1.087
C 0.748 -1.867 0.918
C 0.407 -0.619 0.327
O -1.339 -1.969 0.603
C 1.303 0.522 0.014
H 3.251 1.327 0.124
C -2.121 0.020 -0.383
O 2.748 -2.850 0.453
F -3.361 1.588 -2.478
C -2.780 2.111 -1.405
F -2.172 3.238 -1.768
H -0.832 1.571 -0.831
F -3.737 2.414 -0.537
H 2.866 0.191 1.438
H 3.207 -0.426 -0.177
N -1.802 1.255 -0.852
O 0.873 1.531 -0.515

Structure: CC(=O)c1c([N+](=O)[O-])noc1C(=O)NC(F)(F)F

22
C4H6N6O5S
O -2.226 -3.128 1.373
H 1.709 -0.055 0.800
C 0.894 1.312 -0.658
H 0.243 2.190 -0.698
N -0.259 0.283 1.274
N 0.865 -1.227 -1.504
O -3.775 -1.918 2.317
H 1.350 1.562 1.423
C -1.843 -0.909 1.673
C 1.007 0.771 0.762
H 0.323 -1.857 -0.927
C 2.272 1.703 -1.172
O 3.266 1.538 -0.513
N -2.687 -2.081 1.800
O 0.504 0.599 -3.121
N -0.606 -0.988 1.219
N -2.241 0.328 1.989
H 2.296 2.145 -2.176
H 1.266 -1.639 -2.333
O -1.259 0.099 -1.432
S 0.111 0.181 -1.816
N -1.211 1.089 1.718

Structure: NS(=O)(=O)[C@H](C=O)Cn1nnc([N+](=O)[O-])n1

20
C8H6F3NO2
F 0.115 -0.522 -3.270
C -0.211 0.330 0.240
H 1.352 -3.000 1.843
O -0.803 -1.885 0.894
C -0.329 0.375 -1.151
H -0.874 3.701 -1.381
H 2.167 -1.984 3.068
F 0.780 -1.660 -1.570
O 1.057 -0.948 1.745
C 1.254 -2.146 2.508
H 0.413 -2.305 3.177
C -0.686 2.728 -0.951
C -0.032 -0.966 0.982
C -0.547 2.581 0.421
F -1.318 -1.565 -2.059
C -0.565 1.603 -1.752
C -0.193 -0.855 -2.010
N -0.305 1.411 1.014
H -0.645 1.673 -2.827
H -0.629 3.435 1.079

Structure: COC(=O)c1ncccc1C(F)(F)F

31
C12H13N3O2S
H 2.089 1.488 -2.020
C -2.079 -2.676 -1.098
H -0.630 -0.649 -0.983
C -0.153 3.046 1.843
O 0.860 3.517 1.326
C -0.811 1.809 1.343
C 1.898 -0.512 -1.301
H 0.541 0.731 -2.339
H 3.182 -3.196 0.065
H -1.589 3.194 3.271
H -2.580 -3.617 -1.313
C 2.392 -1.097 -0.183
H 2.542 -3.348 -2.587
H -1.076 -2.880 -0.728
C -0.294 1.090 0.243
S -3.078 -1.873 0.160
H -2.033 -2.084 -2.009
C 1.328 0.841 -1.585
C -2.563 0.338 1.615
O 1.919 -1.387 -2.346
C -0.996 -0.064 -0.155
H 2.472 -0.636 0.785
C 2.755 -2.433 -0.560
N 0.835 1.487 -0.401
C -2.130 -0.449 0.534
H -0.372 4.461 3.278
C 2.450 -2.551 -1.873
H 1.237 2.352 -0.065
H -3.446 0.063 2.177
N -1.919 1.426 1.993
N -0.750 3.610 2.909

Structure: CSc1cnc(C(N)=O)c(NCc2ccco2)c1

36
C14H19NO2
H -1.592 -4.833 1.018
O -2.686 -0.976 -0.605
C 1.730 3.213 0.684
C 1.851 2.649 -2.025
H 1.399 0.205 -2.702
C 1.317 0.210 -1.608
H 2.299 4.732 -2.289
C -1.995 -2.720 0.892
C -0.347 -1.256 -0.438
H 1.874 5.747 1.135
C -0.065 -0.234 -1.249
H 1.901 2.436 -3.085
H -3.931 -1.978 1.519
O 2.248 -0.707 -1.048
H -0.332 -3.942 0.165
H -1.467 -3.173 2.933
H -0.223 -2.253 2.089
C -1.407 -4.014 0.321
H -1.700 -1.449 2.631
N 2.290 5.530 0.245
H 0.455 -1.841 -0.014
H 1.684 3.431 1.743
C -1.761 -1.587 -0.106
C 1.562 1.623 -1.131
C 2.012 4.244 -0.219
C 1.503 1.925 0.231
H 1.273 1.138 0.937
H 3.117 -0.305 -1.109
H -3.655 -3.696 1.847
H -0.879 0.346 -1.667
H -1.875 -4.267 -0.631
C -1.299 -2.372 2.212
H 2.121 6.260 -0.426
C -3.489 -2.893 1.129
C 2.073 3.947 -1.580
H -4.005 -3.139 0.203

Structure: CC(C)(C)C(=O)/C=C/[C@H](O)c1ccc(N)cc1